**Computed conformers (isolated molecules, atoms numbered as in the SMILES, hydrogens last, machine-learned potential, ±0.1 kcal/mol)**

COCC(OC)(OC)C(=O)O:

conformer,shape,ΔE (kcal/mol)
1,C1-O2-C3-C4 174°; O2-C3-C4-O5 -60°; C3-C4-O5-C6 -171°; C3-C4-O7-C8 -70°; C3-C4-C9-O10 57°; hydrogen bond O11-H···O7 1.83 Å,0.00
2,C1-O2-C3-C4 172°; O2-C3-C4-O5 176°; C3-C4-O5-C6 173°; C3-C4-O7-C8 51°; C3-C4-C9-O10 -48°,0.36
3,C1-O2-C3-C4 76°; O2-C3-C4-O5 -83°; C3-C4-O5-C6 -178°; C3-C4-O7-C8 58°; C3-C4-C9-O10 -107°,0.70
4,C1-O2-C3-C4 -178°; O2-C3-C4-O5 -73°; C3-C4-O5-C6 69°; C3-C4-O7-C8 46°; C3-C4-C9-O10 -40°; hydrogen bond O11-H···O5 1.88 Å,0.95
5,C1-O2-C3-C4 174°; O2-C3-C4-O5 79°; C3-C4-O5-C6 -54°; C3-C4-O7-C8 -178°; C3-C4-C9-O10 128°,1.53

COCC(OC)(OC)C(C)C:

conformer,shape,ΔE (kcal/mol)
1,C1-O2-C3-C4 -177°; O2-C3-C4-O5 50°; C3-C4-O5-C6 49°; C3-C4-O7-C8 -180°; C3-C4-C9-C10 65°,0.00
2,C1-O2-C3-C4 179°; O2-C3-C4-O5 -175°; C3-C4-O5-C6 175°; C3-C4-O7-C8 -49°; C3-C4-C9-C10 70°,1.39
3,C1-O2-C3-C4 -94°; O2-C3-C4-O5 -76°; C3-C4-O5-C6 57°; C3-C4-O7-C8 -178°; C3-C4-C9-C10 -69°,1.48
4,C1-O2-C3-C4 -177°; O2-C3-C4-O5 -73°; C3-C4-O5-C6 60°; C3-C4-O7-C8 -179°; C3-C4-C9-C10 -69°,2.19
5,C1-O2-C3-C4 -179°; O2-C3-C4-O5 -63°; C3-C4-O5-C6 -41°; C3-C4-O7-C8 151°; C3-C4-C9-C10 55°,2.49